Calculated positions (Å), displacements from the relaxed shape (Å), forces (eV/Å, ±0.009) and work on the way back, half of force times distance (eV), a distorted molecule. Atoms in the order of the SMILES, hydrogens last

# O=[N+]([O-])c1ccc([SiH2]CCCl)cc1

atom x y z dx dy dz Fx Fy Fz work
O1 -4.54 1.31 -0.07 -0.01 -0.04 0.02 -0.84 0.64 0.56 0.00
N2 -3.94 0.55 -0.79 -0.05 -0.01 -0.02 4.38 2.28 2.50 0.15
O3 -4.35 -0.20 -1.56 0.02 0.04 0.00 -2.75 -3.28 -3.42 0.09
C4 -2.41 0.56 -0.69 0.01 -0.02 -0.05 -0.72 2.02 2.22 0.08
C5 -1.68 -0.32 -1.41 0.00 0.00 -0.02 -0.35 -0.56 -0.65 -0.01
C6 -0.31 -0.30 -1.28 -0.02 -0.01 -0.03 2.08 0.16 0.68 0.03
C7 0.34 0.61 -0.38 0.00 -0.01 0.01 -0.16 -1.01 -1.11 0.00
Si8 2.21 0.59 -0.18 0.02 0.00 -0.02 -0.69 -0.07 0.98 0.02
C9 2.62 -0.58 1.26 0.00 -0.01 0.00 0.32 0.55 -0.16 0.00
C10 1.94 -1.92 1.22 0.05 -0.02 -0.02 -2.81 1.35 -0.86 0.08
Cl11 2.22 -2.81 -0.29 -0.01 0.00 -0.02 0.21 -0.06 -0.13 0.00
C12 -0.47 1.48 0.34 -0.01 -0.03 0.00 0.82 0.98 0.68 0.02
C13 -1.83 1.48 0.23 0.02 -0.02 0.01 -1.63 -1.06 -1.41 0.01
H14 -2.19 -1.01 -2.06 -0.02 0.00 -0.01 -0.01 -0.22 -0.23 0.00
H15 0.33 -1.01 -1.81 0.03 -0.02 0.02 -0.52 0.34 0.10 0.01
H16 2.63 1.95 0.24 -0.01 0.00 0.03 0.05 -0.01 -0.09 0.00
H17 2.82 0.19 -1.42 -0.02 0.01 0.00 0.33 -0.15 -0.53 0.00
H18 2.36 -0.06 2.20 -0.01 0.00 0.01 0.05 -0.31 -0.38 0.00
H19 3.69 -0.74 1.26 -0.01 0.00 -0.01 0.40 0.08 0.11 0.00
H20 2.18 -2.55 2.02 -0.01 -0.01 -0.04 0.52 -0.95 1.10 0.02
H21 0.81 -1.73 1.25 0.00 0.03 -0.01 1.40 -0.47 0.02 0.01
H22 -0.01 2.24 0.99 -0.01 0.02 -0.01 -0.05 -0.36 -0.12 0.00
H23 -2.47 2.16 0.76 0.00 -0.02 -0.02 -0.04 0.09 0.15 0.00

Sum of the work: 0.52 eV. Energy above the relaxed shape: 0.50 eV